Calculated positions (Å), relaxed positions (Å), forces (kJ/mol/Å, ±0.9) and work on the way back, half of force times distance (kJ/mol), distorted molecules. Atoms in the order of the SMILES, hydrogens last

**OB(O)c1cccc(/C=C\c2ccco2)c1**

O1: at (2.068, -2.451, 3.125); relaxed (2.000, -2.597, 3.218); force (-16.8, -496.0, 399.7); work (55.4)
B2: at (1.395, -3.146, 2.159); relaxed (1.491, -3.137, 2.077); force (150.7, 225.3, -339.9); work (22.2)
O3: at (1.312, -4.491, 2.079); relaxed (1.358, -4.497, 2.025); force (-77.2, -127.6, -24.6); work (-0.7)
C4: at (1.192, -2.151, 0.823); relaxed (1.099, -2.173, 0.910); force (98.1, -7.5, 720.8); work (26.9)
C5: at (0.702, -2.656, -0.260); relaxed (0.623, -2.637, -0.320); force (-170.9, -611.6, -334.0); work (11.0)
C6: at (0.337, -1.895, -1.271); relaxed (0.305, -1.751, -1.345); force (-81.9, 665.8, -422.7); work (64.9)
C7: at (0.529, -0.428, -1.122); relaxed (0.439, -0.384, -1.149); force (-204.1, -179.4, -272.3); work (8.9)
C8: at (0.878, 0.009, 0.154); relaxed (0.890, 0.116, 0.075); force (-172.9, 965.4, -671.9); work (77.2)
C9: at (1.049, 1.567, 0.347); relaxed (1.086, 1.553, 0.321); force (-99.9, 183.9, -15.0); work (-2.9)
C10: at (0.266, 2.746, -0.004); relaxed (0.314, 2.597, -0.034); force (-486.8, -1912.0, -279.7); work (135.0)
C11: at (-1.042, 2.637, -0.529); relaxed (-0.988, 2.633, -0.657); force (12.4, -5.7, -229.0); work (15.0)
C12: at (-1.583, 3.712, -1.267); relaxed (-1.704, 3.700, -1.123); force (551.3, 289.6, 424.8); work (-4.5)
C13: at (-2.678, 3.197, -1.523); relaxed (-2.946, 3.182, -1.598); force (-1738.4, -276.5, -710.9); work (261.7)
C14: at (-2.969, 1.686, -1.397); relaxed (-2.899, 1.845, -1.380); force (488.3, 1232.7, 48.2); work (115.5)
O15: at (-1.852, 1.483, -0.852); relaxed (-1.720, 1.492, -0.806); force (707.6, -269.2, 466.0); work (56.2)
C16: at (1.235, -0.745, 1.069); relaxed (1.236, -0.792, 1.078); force (262.1, -665.1, 605.1); work (18.5)
H17: at (2.208, -3.302, 3.895); relaxed (2.202, -3.272, 3.869); force (-26.5, 379.1, -280.8); work (9.4)
H18: at (0.944, -4.945, 1.274); relaxed (0.989, -4.812, 1.200); force (55.9, 130.0, 131.9); work (5.0)
H19: at (0.506, -3.804, -0.540); relaxed (0.507, -3.699, -0.505); force (69.0, 209.2, 137.8); work (13.4)
H20: at (-0.103, -2.113, -2.270); relaxed (-0.039, -2.126, -2.298); force (52.1, -68.2, 103.1); work (0.7)
H21: at (0.215, 0.302, -2.068); relaxed (0.205, 0.301, -1.951); force (96.7, -188.8, 283.6); work (16.2)
H22: at (1.943, 1.903, 0.910); relaxed (1.984, 1.797, 0.877); force (-28.8, -70.7, -36.8); work (3.8)
H23: at (0.674, 3.455, 0.247); relaxed (0.683, 3.585, 0.211); force (637.0, 1328.5, 399.9); work (82.0)
H24: at (-1.326, 4.802, -1.128); relaxed (-1.376, 4.724, -1.118); force (-15.4, -161.9, -49.9); work (6.4)
H25: at (-3.923, 3.808, -2.047); relaxed (-3.763, 3.729, -2.037); force (383.0, -116.2, 129.0); work (35.9)
H26: at (-3.579, 0.996, -1.626); relaxed (-3.589, 1.042, -1.559); force (-423.8, -444.9, -152.8); work (-13.2)
H27: at (1.603, -0.402, 2.037); relaxed (1.613, -0.417, 2.022); force (-21.0, -8.1, -29.3); work (0.2)

Sum of the work: 1019.8 kJ/mol. Energy above the relaxed shape: 1051.5 kJ/mol

**N#Cc1ccc(C(N)=O)o1**

N1: at (3.373, -2.104, 0.851); relaxed (3.359, -2.107, 0.815); force (-164.2, 51.5, -67.7); work (2.3)
C2: at (2.335, -1.722, 0.447); relaxed (2.336, -1.703, 0.451); force (185.4, -40.6, 77.8); work (-0.1)
C3: at (1.107, -1.211, -0.016); relaxed (1.081, -1.229, -0.004); force (-121.8, -84.0, -49.6); work (2.0)
C4: at (0.103, -1.789, -0.784); relaxed (0.132, -1.794, -0.802); force (110.3, 16.7, 34.7); work (1.2)
C5: at (-0.925, -0.840, -0.880); relaxed (-0.913, -0.834, -0.905); force (99.0, 139.6, 96.4); work (-0.2)
C6: at (-0.487, 0.273, -0.139); relaxed (-0.519, 0.236, -0.166); force (-113.6, -246.4, -138.0); work (8.2)
C7: at (-1.201, 1.524, 0.093); relaxed (-1.195, 1.525, 0.092); force (212.0, 40.4, 111.1); work (0.6)
N8: at (-0.497, 2.404, 0.866); relaxed (-0.512, 2.384, 0.883); force (-6.9, 64.6, 36.8); work (-0.3)
O9: at (-2.272, 1.734, -0.386); relaxed (-2.286, 1.754, -0.391); force (-154.3, 28.2, -64.1); work (1.5)
O10: at (0.711, 0.004, 0.402); relaxed (0.702, 0.015, 0.396); force (61.4, 89.3, 39.3); work (0.1)
H11: at (0.184, -2.764, -1.224); relaxed (0.186, -2.770, -1.248); force (-12.6, -10.3, -8.6); work (0.1)
H12: at (-1.821, -0.907, -1.439); relaxed (-1.838, -0.908, -1.447); force (-58.7, 2.3, -21.3); work (0.6)
H13: at (-0.972, 3.305, 1.045); relaxed (-0.923, 3.278, 1.078); force (84.1, -100.8, 0.0); work (3.4)
H14: at (0.417, 2.147, 1.278); relaxed (0.391, 2.154, 1.251); force (-120.0, 49.2, -46.7); work (2.4)

Sum of the work: 21.9 kJ/mol. Energy above the relaxed shape: 22.0 kJ/mol